Conformers of C=CCc1cc(-c2ccncc2)[nH]n1, calculated (isolated molecules, atoms numbered as in the SMILES, hydrogens last, from a machine-learned potential, ±0.1 kcal/mol)

conformer	shape	ΔE (kcal/mol)
1	C1-C2-C3-C4 -119°; C2-C3-C4-C5 51°; C5-C6-C7-C8 -156°	0.00
2	C1-C2-C3-C4 -4°; C2-C3-C4-C5 -78°; C5-C6-C7-C8 -26°	0.38
3	C1-C2-C3-C4 -122°; C2-C3-C4-C5 -68°; C5-C6-C7-C8 24°	0.85
4	C1-C2-C3-C4 -120°; C2-C3-C4-C5 -76°; C5-C6-C7-C8 155°	0.86